# Calculated isomers (isolated molecules, 298.15 K, ±1.2 kJ/mol)

## C12H13F3

| isomer | relative enthalpy (kJ/mol) |
| --- | --- |
| CCc1cccc(/C=C\CC(F)(F)F)c1 | 6 |
| CCc1cccc(/C=C/CC(F)(F)F)c1 | 0 |

## C4H8O2

| isomer | relative enthalpy (kJ/mol) |
| --- | --- |
| CCCOC=O | 19 |
| CO[C@@H](C)C=O | 109 |
| CC[C@@H](O)C=O | 56 |
| C[C@@H](O)[C@@H]1CO1 | 146 |
| C=C[C@@H](O)CO | 111 |
| COCCC=O | 114 |
| O=CCCCO | 70 |
| COC/C=C\O | 139 |
| C[C@@H](C=O)CO | 63 |
| C=CCCOO | 355 |
| CCC(=O)OC | 0 |
| C=C[C@@H](O)OC | 129 |

## C8H11NOS

| isomer | relative enthalpy (kJ/mol) |
| --- | --- |
| CCc1ccc(NC(C)=O)s1 | 10 |
| COc1cc(CN)ccc1S | 88 |
| COc1cc(N)cc(SC)c1 | 73 |
| C[S@@](=O)c1ccc(CN)cc1 | 122 |
| CCc1cscc1NC(C)=O | 0 |